Conformers (calculated, gas phase, atoms numbered as in the SMILES, hydrogens last, ±0.004 eV):

CCc1cc2c(nc(F)n2C(F)(F)F)c([Si](C)(C)C)n1

conformer,shape,relative energy (eV)
1,C1-C2-C3-C4 -110°; C8-N10-C11-F12 63°; C6-C15-Si16-C17 -179°,0.000
2,C1-C2-C3-C4 110°; C8-N10-C11-F12 -61°; C6-C15-Si16-C17 137°,0.025
3,C1-C2-C3-C4 -1°; C8-N10-C11-F12 176°; C6-C15-Si16-C17 -11°,0.053

CC(C)(C)N1CCO[C@@H](C(N)=O)C1

conformer,shape,relative energy (eV)
1,C1-C2-N5-C6 53°; O8-C9-C10-N11 -6°; C9-C10-N11-H28 3°; C2 on N5 equatorial; C10 on C9 equatorial,0.000
2,C1-C2-N5-C6 -176°; O8-C9-C10-N11 87°; C9-C10-N11-H28 177°; C2 on N5 equatorial; C10 on C9 axial; hydrogen bond N11-H···N5 2.07 Å,0.185
3,C1-C2-N5-C6 175°; O8-C9-C10-N11 6°; C9-C10-N11-H28 -5°; C2 on N5 axial; C10 on C9 equatorial,0.227
4,C1-C2-N5-C6 -173°; O8-C9-C10-N11 -176°; C9-C10-N11-H28 16°; C2 on N5 equatorial; C10 on C9 axial,0.283

CS(=O)(=O)[C@@]12CCCC[C@@H]1CC[C@H]2CN

conformer,shape,relative energy (eV)
1,C1-S2-C5-C6 -71°; C12-C13-C14-N15 -175°; C13-C14-N15-H35 -88°; S2 on C5 equatorial; C13 on C5 axial; C11 on C10 equatorial; hydrogen bond N15-H···O3 2.24 Å,0.000
2,C1-S2-C5-C6 64°; C12-C13-C14-N15 -164°; C13-C14-N15-H35 144°; S2 on C5 axial; C13 on C5 equatorial; C11 on C10 axial; hydrogen bond N15-H···O3 2.12 Å,0.083
3,C1-S2-C5-C6 -74°; C12-C13-C14-N15 -64°; C13-C14-N15-H35 61°; S2 on C5 equatorial; C13 on C5 axial; C11 on C10 equatorial,0.090
4,C1-S2-C5-C6 -68°; C12-C13-C14-N15 -167°; C13-C14-N15-H35 160°; hydrogen bond N15-H···O4 2.15 Å,0.130

O=C(O)[C@@H]1CCC[C@@H]1Br

conformer,shape,relative energy (eV)
1,O1-C2-O3-H10 2°; O1-C2-C4-C5 -2°,0.000
2,O1-C2-O3-H10 -1°; O1-C2-C4-C5 172°,0.047
3,O1-C2-O3-H10 2°; O1-C2-C4-C5 42°,0.058
4,O1-C2-O3-H10 -2°; O1-C2-C4-C5 -128°,0.106
5,O1-C2-O3-H10 168°; O1-C2-C4-C5 7°,0.215

N#Cc1ccc(C[SiH2]c2ccccc2)cc1

conformer,shape,relative energy (eV)
1,C5-C6-C7-Si8 85°; C6-C7-Si8-C9 54°; C7-Si8-C9-C10 -83°,0.000
2,C5-C6-C7-Si8 -90°; C6-C7-Si8-C9 57°; C7-Si8-C9-C10 93°,0.000
3,C5-C6-C7-Si8 87°; C6-C7-Si8-C9 -57°; C7-Si8-C9-C10 91°,0.001
4,C5-C6-C7-Si8 89°; C6-C7-Si8-C9 180°; C7-Si8-C9-C10 89°,0.055

C=NCB(O)O

conformer,shape,relative energy (eV)
1,C1-N2-C3-B4 130°; N2-C3-B4-O5 12°; C3-B4-O5-H11 -1°; C3-B4-O6-H12 -178°; hydrogen bond O5-H···N2 2.23 Å,0.000
2,C1-N2-C3-B4 106°; N2-C3-B4-O5 157°; C3-B4-O5-H11 176°; C3-B4-O6-H12 -179°,0.299